Computed vibrations (isolated molecules, harmonic)

Cl[C@H]1CCC[C@@H](Br)C1, C6H10BrCl:

Frequencies (harmonic, cm-1): 115, 138, 157, 260, 279, 301, 345, 429, 444, 491, 702, 773, 854, 872, 887, 930, 953, 989, 1051, 1089, 1121, 1140, 1164, 1188, 1240, 1260, 1294, 1299, 1321, 1358, 1375, 1378, 1388, 1388, 1488, 1492, 1496, 1510, 3029, 3043, 3044, 3053, 3074, 3084, 3092, 3105, 3108, 3121
Zero-point energy: 95.4 kcal/mol
Entropy at 298.15 K (vibrations below 60 cm^-1 counted as 60): 381.9 J/(mol K)
Rotational constants (GHz): 2.149, 0.545, 0.448

CO[C@H]1C[C@H](SC)CC[C@H]1c1ccccc1, C14H20OS:

Frequencies (harmonic, cm-1): 33, 42, 50, 57, 76, 126, 153, 155, 180, 198, 223, 253, 267, 295, 322, 339, 392, 412, 430, 458, 509, 568, 626, 648, 666, 711, 742, 764, 773, 828, 858, 862, 881, 908, 922, 934, 973, 976, 986, 1000, 1004, 1014, 1022, 1046, 1054, 1084, 1087, 1114, 1135, 1142, 1172, 1184, 1191, 1203, 1209, 1228, 1243, 1256, 1271, 1308, 1316, 1339, 1343, 1356, 1359, 1365, 1378, 1386, 1398, 1414, 1475, 1478, 1487, 1487, 1492, 1494, 1499, 1506, 1516, 1533, 1630, 1652, 2992, 3002, 3014, 3023, 3033, 3041, 3045, 3046, 3061, 3083, 3086, 3094, 3130, 3137, 3144, 3165, 3180, 3190, 3203, 3211
Zero-point energy: 196.4 kcal/mol
Entropy at 298.15 K (vibrations below 60 cm^-1 counted as 60): 538.9 J/(mol K)
Rotational constants (GHz): 1.127, 0.231, 0.216

CO[C@H]1C[C@@H](SC)CC[C@H]1c1ccccc1, C14H20OS:

Frequencies (harmonic, cm-1): 36, 47, 62, 67, 95, 110, 144, 174, 186, 207, 234, 244, 264, 309, 349, 359, 379, 412, 416, 503, 544, 589, 626, 637, 664, 710, 734, 742, 771, 822, 854, 858, 861, 919, 920, 945, 956, 974, 986, 994, 1004, 1013, 1022, 1053, 1062, 1078, 1091, 1099, 1113, 1149, 1172, 1181, 1185, 1202, 1210, 1226, 1246, 1248, 1275, 1308, 1318, 1343, 1347, 1353, 1364, 1365, 1374, 1391, 1396, 1412, 1471, 1477, 1483, 1486, 1489, 1491, 1495, 1504, 1514, 1533, 1630, 1652, 2980, 3003, 3006, 3010, 3028, 3036, 3046, 3051, 3066, 3074, 3090, 3102, 3119, 3139, 3139, 3163, 3180, 3190, 3203, 3212
Zero-point energy: 196.4 kcal/mol
Entropy at 298.15 K (vibrations below 60 cm^-1 counted as 60): 533.5 J/(mol K)
Rotational constants (GHz): 1.057, 0.266, 0.253